Reaction enthalpies from bond strengths (calculated, isolated molecules, 298.15 K, bond dissociation enthalpies in kJ/mol, machine-learned potential, ±2 kJ/mol):

CSCOC(=O)OCC(F)F + O (water) → O=C(O)OCC(F)F + CSCO
Broken: C-O in CSCOC(=O)OCC(F)F 424.2, O-H in O (water) 496.4
Formed: C-O in O=C(O)OCC(F)F 472.6, O-H in CSCO 437.5
ΔH = 920.6 - 910.1 = 10.5 kJ/mol